**Reaction thermochemistry (computed, gas phase, 298.15 K, ±3 kJ/mol)**

reaction	type	reaction enthalpy (kJ/mol)
COCC(=O)N(C)CC(C)(C)C + O -> CNCC(C)(C)C + COCC(=O)O	hydrolysis of the C(=O)-N bond	28
COCC(=O)N(C)CC(C)(C)C + ClCl -> COCC(=O)N(CCl)CC(C)(C)C + Cl	chlorination of a saturated carbon	-134
COCC(=O)N(C)CC(C)(C)C + ClCl -> COCC(=O)N(C)C(Cl)C(C)(C)C + Cl	chlorination of a saturated carbon	-127
COCC(=O)N(C)CC(C)(C)C + C -> CC(=O)N(C)CC(C)(C)C + COC	exchange of groups with methane	12
COCC(=O)N(C)CC(C)C + C -> CC(=O)N(C)CC(C)C + COC	exchange of groups with methane	12
COCC(=O)N(C)CC(C)C + O -> CNCC(C)C + COCC(=O)O	hydrolysis of the C(=O)-N bond	30
COCC(=O)N(C)CC(C)C + ClCl -> COC(Cl)C(=O)N(C)CC(C)C + Cl	chlorination of a saturated carbon	-133
COCC(=O)N(C)CC(C)C + ClCl -> COCC(=O)N(CCl)CC(C)C + Cl	chlorination of a saturated carbon	-132
COCC(=O)N(C)CC(F)(F)F + C -> CCN(C)C(=O)COC + FC(F)F	exchange of groups with methane	30
COCC(=O)N(C)CC(F)(F)F + O -> CNCC(F)(F)F + COCC(=O)O	hydrolysis of the C(=O)-N bond	24
COCC(=O)N(C)CC(F)(F)F + ClCl -> CN(CC(F)(F)F)C(=O)COCCl + Cl	chlorination of a saturated carbon	-131
COCC(=O)N(C)CC(F)(F)F + ClCl -> COCC(=O)N(CCl)CC(F)(F)F + Cl	chlorination of a saturated carbon	-128
COCC(=O)N(C)CC(N)=O + C -> CC(N)=O + COCC(=O)N(C)C	exchange of groups with methane	26
COCC(=O)N(C)CC(N)=O + O -> CNCC(N)=O + COCC(=O)O	hydrolysis of the C(=O)-N bond	29
COCC(=O)N(C)CC(N)=O + ClCl -> CN(CC(N)=O)C(=O)COCCl + Cl	chlorination of a saturated carbon	-131
COCC(=O)N(C)CC(N)=O + O -> COCC(=O)N(C)CC(=O)O + N	hydrolysis of the C(=O)-N bond	12
COCC(=O)N(C)CC1CC1 + [H][H] -> COCC(=O)N(C)CC(C)C	opening of the three-membered ring with hydrogen	-158
COCC(=O)N(C)CC1CC1 + ClCl -> COC(Cl)C(=O)N(C)CC1CC1 + Cl	chlorination of a saturated carbon	-132
COCC(=O)N(C)CC1CC1 + C -> CC(=O)N(C)CC1CC1 + COC	exchange of groups with methane	12
COCC(=O)N(C)CC1CC1 + ClCl -> COCC(=O)N(C)CC1CC1Cl + Cl	chlorination of a saturated carbon	-123
COCC(=O)N(C)CC=O + C#N -> COCC(=O)N(C)CC(O)C#N	addition of hydrogen cyanide to the carbonyl group	-64
COCC(=O)N(C)CC=O + CN -> CN=CCN(C)C(=O)COC + O	imine formation with methylamine	-20
COCC(=O)N(C)CC=O + CO -> COCC(=O)N(C)CC(O)OC	addition of methanol to the carbonyl group	-60
COCC(=O)N(C)CC=O + O -> CNCC=O + COCC(=O)O	hydrolysis of the C(=O)-N bond	28
COCC(=O)N(C)CCO -> C=CN(C)C(=O)COC + O	loss of water	26
COCC(=O)N(C)CCO + ClCl -> COCC(=O)N(C)C(Cl)CO + Cl	chlorination of a saturated carbon	-124
COCC(=O)N(C)CCO + C -> CCOC + CN(C=O)CCO	exchange of groups with methane	18
COCC(=O)N(C)CCO + O -> CNCCO + COCC(=O)O	hydrolysis of the C(=O)-N bond	29
COCC(=O)N(C)CN(C)C + ClCl -> COCC(=O)N(C)C(Cl)N(C)C + Cl	chlorination of a saturated carbon	-132
COCC(=O)N(C)CN(C)C + C -> CCOC + CN(C)CN(C)C=O	exchange of groups with methane	12
COCC(=O)N(C)CN(C)C + ClCl -> COCC(=O)N(C)CN(C)CCl + Cl	chlorination of a saturated carbon	-142
COCC(=O)N(C)CN(C)C + C -> CC(=O)N(C)CN(C)C + COC	exchange of groups with methane	12